## Tautomers (calculated, isolated molecules, 298.15 K, ±2 kJ/mol)

tautomer A	tautomer B	ΔH (A to B) (kJ/mol)	ΔG (A to B) (kJ/mol)	B at equilibrium (%)
N=C(O)C1CCCC1C(=N)O	NC(=O)C1CCCC1C(N)=O	-111	-114	>99
N=C(O)C1CCCC1C(N)=O	NC(=O)C1CCCC1C(N)=O	-62	-60	>99
N=C(O)C1CCCC1=C(N)O	NC(=O)C1CCCC1C(N)=O	-150	-152	>99
NC(=O)C1CCCC1=C(N)O	NC(=O)C1CCCC1C(N)=O	-85	-86	>99
CCCOC(O)=NCC(=O)O	CCCOC(=O)NCC(=O)O	-75	-74	>99
CCCOC(=O)NC=C(O)O	CCCOC(=O)NCC(=O)O	-84	-86	>99
CCCOC(O)=NC=C(O)O	CCCOC(=O)NCC(=O)O	-157	-156	>99
CC(F)CC=[N+]([O-])O	CC(F)CC[N+](=O)[O-]	-48	-47	>99
C=C(O)NCC(Br)CCN(C)C	CC(=O)NCC(Br)CCN(C)C	-114	-116	>99
CC(O)=NCC(Br)CCN(C)C	CC(=O)NCC(Br)CCN(C)C	-61	-62	>99